# Computed acidities (isolated molecules, 298.15 K, ±2 kJ/mol)

## NC(=O)c1ccccc1N

ion formed	atom	deprotonation enthalpy (kJ/mol)
[NH-]c1ccccc1C(N)=O	N	1467
[NH-]C(=O)c1ccccc1N	N	1470

## NC(=O)c1ccccc1S

ion formed	atom	deprotonation enthalpy (kJ/mol)
NC(=O)c1ccccc1[S-]	S	1365

## NCc1ccccc1C(=O)O

ion formed	atom	deprotonation enthalpy (kJ/mol)
NCc1ccccc1C(=O)[O-]	O	1407